Tautomeric equilibria (calculated, isolated molecules, 298.15 K, machine-learned potential, ±0.6 kcal/mol)

tautomer A: tautomer B, ΔH (A to B) (kcal/mol), ΔG (A to B) (kcal/mol)
O=C(C1CCOC1)N1CCC2CCOC2C1: OC(=C1CCOC1)N1CCC2CCOC2C1, 27.2, 26.2
O=C(CBr)c1cnns1: OC(=CBr)c1cnns1, 5.9, 6.2